## Conformers (computed, isolated molecules, atoms numbered as in the SMILES, hydrogens last, ±0.4 kJ/mol)

### O=[N+]([O-])[C@@H]1CC[C@H](OC(F)(F)F)C1

conformer: shape | ΔE (kJ/mol)
1: O1-N2-C4-C5 -120°; C6-C7-O8-C9 155°; C7-O8-C9-F10 56° | 0.0
2: O1-N2-C4-C5 57°; C6-C7-O8-C9 95°; C7-O8-C9-F10 64° | 0.2
3: O1-N2-C4-C5 -102°; C6-C7-O8-C9 154°; C7-O8-C9-F10 176° | 0.7
4: O1-N2-C4-C5 -110°; C6-C7-O8-C9 152°; C7-O8-C9-F10 177° | 0.7

### O=[N+]([O-])[C@@H]1CC[C@H](Oc2cc(F)cc(S)n2)SC1

1: O1-N2-C4-C5 106°; C6-C7-O8-C9 162°; C7-O8-C9-C10 172°; C13-C14-S15-H27 -178°; N2 on C4 equatorial; O8 on C7 axial | 0.0
2: O1-N2-C4-C5 -82°; C6-C7-O8-C9 83°; C7-O8-C9-C10 -180°; C13-C14-S15-H27 -180°; N2 on C4 equatorial; O8 on C7 axial | 4.7
3: O1-N2-C4-C5 -118°; C6-C7-O8-C9 83°; C7-O8-C9-C10 179°; C13-C14-S15-H27 -179°; N2 on C4 equatorial; O8 on C7 axial | 5.1
4: O1-N2-C4-C5 -93°; C6-C7-O8-C9 83°; C7-O8-C9-C10 180°; C13-C14-S15-H27 0°; N2 on C4 equatorial; O8 on C7 axial | 6.4
5: O1-N2-C4-C5 71°; C6-C7-O8-C9 83°; C7-O8-C9-C10 -180°; C13-C14-S15-H27 0°; N2 on C4 equatorial; O8 on C7 axial | 6.5

### O=[N+]([O-])[C@@H]1CC[C@@H](S(=O)(=O)c2nnco2)CS1

1: O1-N2-C4-C5 74°; C6-C7-S8-O9 34°; C7-S8-C11-N12 -10°; N2 on C4 axial; S8 on C7 axial | 0.0
2: O1-N2-C4-C5 -90°; C6-C7-S8-O9 -50°; C7-S8-C11-N12 10°; N2 on C4 axial; S8 on C7 axial | 4.5
3: O1-N2-C4-C5 112°; C6-C7-S8-O9 -55°; C7-S8-C11-N12 7°; N2 on C4 equatorial; S8 on C7 equatorial | 5.2
4: O1-N2-C4-C5 -66°; C6-C7-S8-O9 41°; C7-S8-C11-N12 -9°; N2 on C4 equatorial; S8 on C7 equatorial | 5.3
5: O1-N2-C4-C5 74°; C6-C7-S8-O9 38°; C7-S8-C11-N12 89°; N2 on C4 axial; S8 on C7 axial | 5.5

### O=[N+]([O-])[C@@H]1CC[C@H](S(=O)(=O)c2nnco2)CS1

1: O1-N2-C4-C5 -92°; C6-C7-S8-O9 -79°; C7-S8-C11-N12 -7°; N2 on C4 axial; S8 on C7 equatorial | 0.0
2: O1-N2-C4-C5 -98°; C6-C7-S8-O9 52°; C7-S8-C11-N12 88°; N2 on C4 axial; S8 on C7 equatorial | 2.3
3: O1-N2-C4-C5 98°; C6-C7-S8-O9 50°; C7-S8-C11-N12 -3°; N2 on C4 axial; S8 on C7 equatorial | 3.3
4: O1-N2-C4-C5 94°; C6-C7-S8-O9 -177°; C7-S8-C11-N12 -80°; N2 on C4 axial; S8 on C7 equatorial | 6.6
5: O1-N2-C4-C5 61°; C6-C7-S8-O9 -177°; C7-S8-C11-N12 9° | 12.9

### O=[N+]([O-])[C@@H]1CC[C@@]2(C#CBr)C[C@@H](Cl)[C@H](O)N[C@H]12

1: O1-N2-C4-C5 162°; C12-C14-O15-H27 -177°; C6 on C7 equatorial; C8 on C7 axial; Cl13 on C12 equatorial; O15 on C14 equatorial; C4 on C17 equatorial; hydrogen bond N16-H···O1 2.21 Å | 0.0
2: O1-N2-C4-C5 147°; C12-C14-O15-H27 -174°; C6 on C7 equatorial; C8 on C7 axial; Cl13 on C12 equatorial; O15 on C14 equatorial; C4 on C17 equatorial; hydrogen bond N16-H···O1 2.16 Å | 0.1
3: O1-N2-C4-C5 124°; C12-C14-O15-H27 -176°; C6 on C7 equatorial; C8 on C7 axial; Cl13 on C12 equatorial; O15 on C14 equatorial; C4 on C17 equatorial; hydrogen bond N16-H···O1 2.18 Å | 0.3
4: O1-N2-C4-C5 -169°; C12-C14-O15-H27 -70°; C6 on C7 equatorial; C8 on C7 axial; Cl13 on C12 equatorial; O15 on C14 equatorial; C4 on C17 equatorial | 1.4
5: O1-N2-C4-C5 109°; C12-C14-O15-H27 52°; C6 on C7 equatorial; C8 on C7 axial; Cl13 on C12 equatorial; O15 on C14 equatorial; C4 on C17 equatorial; hydrogen bond N16-H···O1 2.20 Å | 1.5

### O=[N+]([O-])[C@@H]1CC[C@@]2(C#CBr)C[C@H](Cl)[C@@H](O)N[C@H]12

1: O1-N2-C4-C5 4°; C12-C14-O15-H27 -171°; C6 on C7 equatorial; C8 on C7 axial; Cl13 on C12 axial; O15 on C14 axial; C4 on C17 equatorial; hydrogen bond N16-H···O3 2.29 Å | 0.0
2: O1-N2-C4-C5 6°; C12-C14-O15-H27 -76°; C6 on C7 equatorial; C8 on C7 axial; Cl13 on C12 axial; O15 on C14 axial; C4 on C17 equatorial | 1.9
3: O1-N2-C4-C5 174°; C12-C14-O15-H27 86°; hydrogen bond N16-H···O1 2.03 Å | 13.8